Geometry (calculated, isolated molecules, Å, at the energy minimum):

37
C11H18N6O2
C -0.019 0.366 1.603
H -2.545 -3.206 -1.004
O 1.549 3.867 -0.135
O -0.119 2.099 -0.832
H -1.685 1.398 -1.999
N 0.014 -0.440 0.398
H 3.098 -1.672 1.413
C -2.030 -1.111 -0.970
H -2.489 -1.069 3.359
C 3.449 -0.973 0.653
H 0.156 1.423 1.389
H -1.091 -2.841 -0.074
N 0.558 4.295 -1.033
H 0.803 -0.002 2.234
H 2.084 4.659 -0.046
H -2.708 -0.888 -0.144
H -1.479 -1.850 2.144
N 2.241 -1.022 -2.830
H 4.413 -1.306 0.277
H -0.746 -1.258 3.640
N 0.904 -0.721 -2.802
H -1.055 3.564 -1.989
C -0.836 -0.179 -0.842
C -1.261 1.264 -1.001
C -0.242 3.347 -1.309
C 1.135 -0.632 -0.411
C -1.652 -2.585 -0.971
C 2.480 -0.891 -0.477
N -1.321 0.228 2.213
C -1.512 -1.052 2.883
H -1.462 0.989 2.862
H 3.572 0.001 1.126
H -2.012 1.511 -0.247
H -1.039 -2.830 -1.837
N 2.958 -1.086 -1.739
H -2.552 -0.864 -1.897
C 0.438 -0.534 -1.605
SMILES: CC[C@]1(CO/C=N\O)c2nnnc(C)c2N1CNC

37
C12H17N3O3S2
H -3.296 1.367 -2.048
C 3.172 -0.164 0.719
S 2.463 0.485 4.540
H -0.784 -2.737 -2.820
C 1.781 0.586 2.979
C -1.314 1.647 -1.250
H -1.546 2.638 -0.863
C -0.529 -0.134 1.927
H -2.925 -0.885 -2.679
O 2.002 2.148 0.904
C -2.264 1.173 -2.346
H 0.258 1.353 0.766
H -2.089 1.655 -3.306
H -1.233 -0.838 -4.264
H 0.756 -1.952 -3.222
C -0.211 -1.803 -2.745
H 0.666 -0.605 -1.213
S 2.787 1.246 1.700
N -0.441 0.626 0.821
N 1.150 -0.206 5.224
N -0.904 -0.657 -3.325
C -2.014 -0.337 -2.419
H 3.733 -0.867 1.327
C -0.108 -1.370 -1.291
H -2.133 -1.488 -0.540
H -0.288 1.654 -1.626
H 3.777 0.204 -0.108
O 3.982 1.711 2.332
H -0.730 -0.832 4.590
O -1.412 -0.963 2.103
H 2.246 -0.601 0.352
C 0.503 0.061 2.997
C -1.487 -0.756 -1.017
H 0.129 -2.183 -0.607
C 0.210 -0.378 4.316
H -2.438 0.655 0.292
C -1.468 0.552 -0.201
SMILES: CS(=O)(=O)c1sncc1C(=O)N[C@H]1CC[C@H]2NCC[C@H]21

56
C17H32N4O3
H 4.023 -2.347 -1.676
H 2.386 -3.969 -0.658
H -4.712 -2.738 -4.459
H -3.707 -0.364 -4.469
C 0.780 3.135 3.371
N 1.263 5.261 1.408
H 0.710 1.143 1.649
O -2.476 -2.156 -2.005
C 3.497 -2.110 -0.751
C 1.213 -0.989 0.661
H -2.681 0.134 -3.115
C -3.941 -3.017 -3.742
H -5.544 -0.979 -2.753
H 4.152 -2.379 0.081
H 2.723 3.120 2.450
O 3.634 1.678 0.704
C 1.298 3.855 1.029
H 4.140 -0.040 -0.686
H 0.478 6.542 2.845
N -2.857 -3.181 -1.142
H 1.774 4.883 4.135
H 0.305 -4.320 0.729
H 1.989 3.723 0.198
C 1.447 -2.499 0.608
H -2.102 -4.251 0.389
N 1.634 1.520 1.764
C 0.780 4.607 3.772
H 1.096 2.499 4.198
C -3.568 -1.815 -2.891
H 2.064 -2.768 1.472
H -0.240 2.837 3.102
H 1.568 -2.675 -1.527
H 2.204 5.581 1.598
H 0.296 3.576 0.681
H -4.449 -0.473 -1.458
H 0.078 4.778 4.591
C -2.974 -0.707 -3.741
C 0.422 5.487 2.578
H -4.318 -3.824 -3.119
N 2.462 -0.267 0.490
H -5.142 -2.103 -1.447
C -4.751 -1.312 -2.084
H 0.483 -0.712 -0.110
C 0.135 -3.241 0.759
H -3.069 -3.373 -4.290
H -0.612 5.285 2.280
C 2.631 1.026 0.952
H 2.654 -0.329 -1.600
H 0.796 -0.754 1.639
O -0.719 -2.860 -0.322
C 1.689 2.914 2.172
C -1.917 -3.464 -0.331
C 2.195 -2.894 -0.659
H -0.349 -2.987 1.706
C 3.223 -0.619 -0.705
H -2.096 -1.069 -4.273
SMILES: CC(C)(C)O/N=C\OC[C@H]1CCCN(C(=O)N[C@@H]2CCCNC2)C1

10
C3H5ClO
H 1.476 -0.311 0.904
C -0.090 0.890 -0.081
H 0.492 1.796 -0.062
H 1.167 -0.104 -1.619
O -0.334 -1.239 1.218
C 0.476 -0.372 0.499
H -0.510 -0.815 -1.413
C 0.301 -0.242 -0.989
Cl -1.792 1.207 0.192
H -1.186 -0.811 1.351
SMILES: O[C@H]1C[C@H]1Cl

10
C3H5ClO
H -0.069 0.821 1.367
H 2.079 -0.173 1.017
Cl -1.907 -1.318 0.732
H 0.093 0.615 -1.712
O 1.702 0.363 0.316
C -0.469 0.552 -0.792
H -1.370 1.143 -0.739
H 0.087 -1.589 -0.552
C 0.317 0.365 0.463
C -0.463 -0.780 -0.099
SMILES: O[C@H]1C[C@@H]1Cl